Bonds broken and formed (calculated, isolated molecules, 298.15 K, bond dissociation enthalpies in kJ/mol, machine-learned potential, ±2 kJ/mol)

CN(CO)C(=O)CCN + [H][H] → CCN + CN(C=O)CO: ΔH -15.0 kJ/mol
  broken: C-C in CN(CO)C(=O)CCN 373.0, H-H in [H][H] 435.4
  formed: C-H in CCN 425.7, C-H in CN(C=O)CO 397.7